## Bond dissociation enthalpy by substituent, calculated (gas phase, 298.15 K, ±3 kJ/mol)

substituent: molecule | product | bond dissociation enthalpy (kJ/mol)
phenyl: c1ccc(-c2ccc(C3CO3)cc2)cc1 | [c]1cc(C2CO2)ccc1-c1ccccc1 + [H] | 471
chloro: (4-chlorophenyl)oxirane (Clc1ccc(C2CO2)cc1) | Clc1[c]cc(C2CO2)cc1 + [H] | 479
acetoxy: CC(=O)Oc1ccc(C2CO2)cc1 | CC(=O)Oc1[c]cc(C2CO2)cc1 + [H] | 476
methylthio: CSc1ccc(C2CO2)cc1 | CSc1[c]cc(C2CO2)cc1 + [H] | 469
nitro: (4-nitrophenyl)oxirane (O=[N+]([O-])c1ccc(C2CO2)cc1) | O=[N+]([O-])c1[c]cc(C2CO2)cc1 + [H] | 483
H: oxiranylbenzene (c1ccc(C2CO2)cc1) | [c]1cccc(C2CO2)c1 + [H] | 471
trifluoromethyl: (4-(trifluoromethyl)phenyl)oxirane (FC(F)(F)c1ccc(C2CO2)cc1) | FC(F)(F)c1[c]cc(C2CO2)cc1 + [H] | 478
amino: (4-aminophenyl)oxirane (Nc1ccc(C2CO2)cc1) | Nc1[c]cc(C2CO2)cc1 + [H] | 474

isopropyl: CC(C)C(N)C(=O)O | CC(C)C([NH])C(=O)O + [H] | 422
cyclobutyl: NC(C(=O)O)C1CCC1 | [NH]C(C(=O)O)C1CCC1 + [H] | 424
hydroxy: NC(O)C(=O)O | [NH]C(O)C(=O)O + [H] | 431
trifluoromethoxy: NC(OC(F)(F)F)C(=O)O | [NH]C(OC(F)(F)F)C(=O)O + [H] | 443
trifluoromethyl: NC(C(=O)O)C(F)(F)F | [NH]C(C(=O)O)C(F)(F)F + [H] | 436
methoxy: COC(N)C(=O)O | COC([NH])C(=O)O + [H] | 423
4-methylphenyl: Cc1ccc(C(N)C(=O)O)cc1 | Cc1ccc(C([NH])C(=O)O)cc1 + [H] | 423
vinyl: C=CC(N)C(=O)O | C=CC([NH])C(=O)O + [H] | 428
methylthio: CSC(N)C(=O)O | CSC([NH])C(=O)O + [H] | 425
4-chlorophenyl: NC(C(=O)O)c1ccc(Cl)cc1 | [NH]C(C(=O)O)c1ccc(Cl)cc1 + [H] | 425
dimethylphosphino: CP(C)C(N)C(=O)O | CP(C)C([NH])C(=O)O + [H] | 413
mercapto: NC(S)C(=O)O | [NH]C(S)C(=O)O + [H] | 425
formyl: NC(C=O)C(=O)O | [NH]C(C=O)C(=O)O + [H] | 433
bromo: NC(Br)C(=O)O | [NH]C(Br)C(=O)O + [H] | 438
cyano: N#CC(N)C(=O)O | N#CC([NH])C(=O)O + [H] | 433
chloromethyl: NC(CCl)C(=O)O | [NH]C(CCl)C(=O)O + [H] | 427
acetyl: CC(=O)C(N)C(=O)O | CC(=O)C([NH])C(=O)O + [H] | 431
H: glycine (NCC(=O)O) | [NH]CC(=O)O + [H] | 422
phenoxy: NC(Oc1ccccc1)C(=O)O | [NH]C(Oc1ccccc1)C(=O)O + [H] | 430
4-aminophenyl: Nc1ccc(C(N)C(=O)O)cc1 | [NH]C(C(=O)O)c1ccc(N)cc1 + [H] | 422

formyl: CC(=O)Oc1ccc2cccc(C=O)c2c1 | CC(=O)Oc1[c]c2c(C=O)cccc2cc1 + [H] | 472
methylsulfonyl: CC(=O)Oc1ccc2cccc(S(C)(=O)=O)c2c1 | CC(=O)Oc1[c]c2c(S(C)(=O)=O)cccc2cc1 + [H] | 474
isopropyl: CC(=O)Oc1ccc2cccc(C(C)C)c2c1 | CC(=O)Oc1[c]c2c(C(C)C)cccc2cc1 + [H] | 467
cyano: CC(=O)Oc1ccc2cccc(C#N)c2c1 | CC(=O)Oc1[c]c2c(C#N)cccc2cc1 + [H] | 487
vinyl: C=Cc1cccc2ccc(OC(C)=O)cc12 | C=Cc1cccc2ccc(OC(C)=O)[c]c12 + [H] | 469
ethyl: CCc1cccc2ccc(OC(C)=O)cc12 | CCc1cccc2ccc(OC(C)=O)[c]c12 + [H] | 469
tert-butyl: CC(=O)Oc1ccc2cccc(C(C)(C)C)c2c1 | CC(=O)Oc1[c]c2c(C(C)(C)C)cccc2cc1 + [H] | 453
amino: CC(=O)Oc1ccc2cccc(N)c2c1 | CC(=O)Oc1[c]c2c(N)cccc2cc1 + [H] | 466
acetamido: CC(=O)Nc1cccc2ccc(OC(C)=O)cc12 | CC(=O)Nc1cccc2ccc(OC(C)=O)[c]c12 + [H] | 457
cyclopropyl: CC(=O)Oc1ccc2cccc(C3CC3)c2c1 | CC(=O)Oc1[c]c2c(C3CC3)cccc2cc1 + [H] | 473
carbamoyl: CC(=O)Oc1ccc2cccc(C(N)=O)c2c1 | CC(=O)Oc1[c]c2c(C(N)=O)cccc2cc1 + [H] | 456
acetyl: CC(=O)Oc1ccc2cccc(C(C)=O)c2c1 | CC(=O)Oc1[c]c2c(C(C)=O)cccc2cc1 + [H] | 474
methyl: CC(=O)Oc1ccc2cccc(C)c2c1 | CC(=O)Oc1[c]c2c(C)cccc2cc1 + [H] | 472
trifluoromethyl: CC(=O)Oc1ccc2cccc(C(F)(F)F)c2c1 | CC(=O)Oc1[c]c2c(C(F)(F)F)cccc2cc1 + [H] | 477
methoxy: COc1cccc2ccc(OC(C)=O)cc12 | COc1cccc2ccc(OC(C)=O)[c]c12 + [H] | 485
dimethylamino: CC(=O)Oc1ccc2cccc(N(C)C)c2c1 | CC(=O)Oc1[c]c2c(N(C)C)cccc2cc1 + [H] | 472
nitro: CC(=O)Oc1ccc2cccc([N+](=O)[O-])c2c1 | CC(=O)Oc1[c]c2c([N+](=O)[O-])cccc2cc1 + [H] | 478
aminomethyl: CC(=O)Oc1ccc2cccc(CN)c2c1 | CC(=O)Oc1[c]c2c(CN)cccc2cc1 + [H] | 465
fluoro: CC(=O)Oc1ccc2cccc(F)c2c1 | CC(=O)Oc1[c]c2c(F)cccc2cc1 + [H] | 487
mercapto: CC(=O)Oc1ccc2cccc(S)c2c1 | CC(=O)Oc1[c]c2c(S)cccc2cc1 + [H] | 465